Conformers of C=C(C)/C=C/OCSC, calculated (isolated molecules, atoms numbered as in the SMILES, hydrogens last, from a machine-learned potential, ±0.4 kJ/mol):

conformer: shape, relative energy (kJ/mol)
1: C1-C2-C4-C5 180°; C4-C5-O6-C7 -176°; C5-O6-C7-S8 68°; O6-C7-S8-C9 61°, 0.0
2: C1-C2-C4-C5 179°; C4-C5-O6-C7 -3°; C5-O6-C7-S8 77°; O6-C7-S8-C9 67°, 0.0
3: C1-C2-C4-C5 178°; C4-C5-O6-C7 -2°; C5-O6-C7-S8 -178°; O6-C7-S8-C9 68°, 2.8
4: C1-C2-C4-C5 -180°; C4-C5-O6-C7 -175°; C5-O6-C7-S8 -179°; O6-C7-S8-C9 68°, 9.9
5: C1-C2-C4-C5 -41°; C4-C5-O6-C7 -4°; C5-O6-C7-S8 78°; O6-C7-S8-C9 67°, 10.3